Bond lengths and angles (computed, gas phase, atoms numbered as in the SMILES, hydrogens last):

C=C[C@@H](OC)O/C=C/CCl:

bond     length (Å)
C1=C2    1.330
C2-C3    1.498
C3-O4    1.386
O4-C5    1.419
C3-O6    1.429
O6-C7    1.360
C7=C8    1.332
C8-C9    1.480
C9-Cl10  1.807

angle       value (degrees)
C1-C2-C3    124.3
C2-C3-O4    109.8
C2-C3-O6    111.0
O4-C3-O6    111.9
C3-O4-C5    112.8
C3-O6-C7    114.5
O6-C7-C8    121.5
C7-C8-C9    120.8
C8-C9-Cl10  111.4

C=C[C@@H](OC)O/C=C\CCl:

bond     length (Å)
C1=C2    1.330
C2-C3    1.498
C3-O4    1.383
O4-C5    1.422
C3-O6    1.431
O6-C7    1.363
C7=C8    1.333
C8-C9    1.483
C9-Cl10  1.808

angle       value (degrees)
C1-C2-C3    124.3
C2-C3-O4    109.9
C2-C3-O6    111.1
O4-C3-O6    111.7
C3-O4-C5    112.9
C3-O6-C7    114.4
O6-C7-C8    121.1
C7-C8-C9    122.8
C8-C9-Cl10  110.8